# Vibrations, calculated (isolated molecules, harmonic)

## CC(=O)N[C@H]1CCN[C@@H](C=O)[C@H]1Br, C8H13BrN2O2

Harmonic vibrations (cm^-1): 33, 51, 62, 73, 92, 124, 174, 183, 209, 224, 300, 319, 342, 392, 453, 476, 500, 536, 571, 619, 655, 694, 713, 749, 849, 874, 946, 964, 969, 996, 1012, 1060, 1066, 1080, 1106, 1149, 1182, 1196, 1222, 1241, 1261, 1283, 1291, 1325, 1334, 1366, 1384, 1392, 1401, 1412, 1426, 1479, 1484, 1490, 1495, 1512, 1542, 1744, 1786, 2848, 2940, 2948, 3039, 3049, 3058, 3100, 3104, 3118, 3137, 3158, 3562, 3634
Zero-point energy: 133.7 kcal/mol
Entropy at 298.15 K (vibrations below 60 cm^-1 counted as 60): 496.7 J/(mol K)
Rotational constants (GHz): 0.879, 0.423, 0.368

## CC(=O)N[C@H]1CCN[C@@H](C=O)[C@@H]1Br, C8H13BrN2O2

Harmonic vibrations (cm^-1): 47, 59, 81, 94, 104, 118, 164, 173, 213, 229, 258, 274, 375, 438, 465, 494, 524, 552, 604, 630, 667, 715, 770, 796, 798, 868, 907, 935, 976, 1002, 1026, 1054, 1056, 1061, 1088, 1118, 1151, 1183, 1201, 1236, 1241, 1286, 1316, 1339, 1354, 1364, 1374, 1391, 1405, 1406, 1414, 1480, 1487, 1496, 1498, 1504, 1552, 1742, 1769, 2977, 3027, 3031, 3052, 3057, 3080, 3106, 3116, 3117, 3135, 3158, 3527, 3599
Zero-point energy: 134.2 kcal/mol
Entropy at 298.15 K (vibrations below 60 cm^-1 counted as 60): 492.9 J/(mol K)
Rotational constants (GHz): 0.802, 0.414, 0.352